**Computed geometry and vibrations (gas phase, Å, at the energy minimum)**

CO[C@](O)(CN(C)C)B(O)O, C5H14BNO4:

Frequencies (harmonic, cm-1): 47, 89, 105, 121, 155, 177, 221, 238, 249, 260, 274, 325, 348, 369, 412, 427, 439, 487, 517, 562, 641, 678, 718, 868, 895, 973, 1017, 1046, 1050, 1066, 1089, 1097, 1130, 1162, 1183, 1194, 1217, 1223, 1242, 1301, 1318, 1364, 1404, 1443, 1456, 1466, 1473, 1479, 1489, 1498, 1503, 1505, 1514, 1519, 1525, 2974, 2976, 2995, 3013, 3085, 3087, 3094, 3099, 3130, 3143, 3176, 3288, 3813, 3852
Zero-point energy: 5.784 eV
Entropy at 298.15 K (vibrations below 60 cm^-1 counted as 60): 460.8 J/(mol K)
Rotational constants (GHz): 1.497, 0.832, 0.719

25
CO[C@](O)(CN(C)C)B(O)O C5H14BNO4
C -1.5164 -2.3311 -0.6864
O -0.4703 -1.5841 -0.0948
C 0.0489 -0.5505 -0.9225
O 0.6944 -1.1042 -2.0506
C 1.1424 0.1237 -0.0986
N 0.6354 0.8728 1.0599
C 1.5274 1.9859 1.3658
C 0.4977 0.0238 2.2421
B -1.1046 0.4879 -1.3444
O -1.5094 1.4600 -0.5074
O -1.6401 0.3366 -2.5924
H -2.3974 -1.7119 -0.8765
H -1.7787 -3.1122 0.0208
H -1.1927 -2.7893 -1.6214
H 0.1147 -0.9899 -2.8087
H 1.6464 0.8239 -0.7637
H 1.8720 -0.6397 0.2005
H 1.1485 2.5223 2.2337
H 2.5466 1.6438 1.5887
H 1.5660 2.6724 0.5222
H 1.4730 -0.3633 2.5659
H -0.1535 -0.8128 2.0178
H 0.0704 0.6109 3.0535
H -0.9145 1.4248 0.2812
H -2.3063 1.0002 -2.7848

CN(C)[C@H]1CC[C@H]1OC(=O)c1nc(CCO)n[nH]1, C11H18N4O3:

Frequencies (harmonic, cm-1): 17, 24, 47, 55, 80, 103, 115, 127, 164, 200, 227, 229, 253, 278, 289, 308, 328, 330, 364, 404, 430, 478, 502, 511, 581, 604, 630, 680, 685, 700, 744, 758, 790, 800, 854, 882, 916, 933, 955, 960, 988, 1016, 1033, 1064, 1071, 1080, 1105, 1110, 1121, 1126, 1156, 1162, 1194, 1203, 1216, 1228, 1233, 1244, 1252, 1263, 1282, 1299, 1322, 1332, 1352, 1379, 1396, 1413, 1414, 1444, 1463, 1472, 1474, 1479, 1488, 1495, 1503, 1510, 1517, 1518, 1525, 1540, 1584, 1776, 2952, 2965, 3006, 3054, 3078, 3079, 3088, 3091, 3094, 3104, 3105, 3112, 3126, 3132, 3148, 3154, 3658, 3735
Zero-point energy: 8.236 eV
Entropy at 298.15 K (vibrations below 60 cm^-1 counted as 60): 563.9 J/(mol K)
Rotational constants (GHz): 0.716, 0.230, 0.213

36
CN(C)[C@H]1CC[C@H]1OC(=O)c1nc(CCO)n[nH]1 C11H18N4O3
C -0.2894 -1.6000 3.3320
N -0.0334 -0.6649 2.2487
C 1.2377 -0.9807 1.6122
C -0.1838 0.6995 2.7126
C 1.0351 1.4228 3.3724
C 1.2802 2.1855 2.0445
C -0.1256 1.7795 1.6062
O -0.2190 1.3098 0.2597
C -1.4212 0.8536 -0.0677
O -2.4331 0.9872 0.5768
C -1.4166 0.1401 -1.3614
N -0.4134 -0.1314 -2.1758
C -1.0154 -0.8238 -3.1856
C -0.2667 -1.3436 -4.3642
C 0.7926 -0.3574 -4.8438
O 1.8472 -0.2048 -3.9177
N -2.3243 -0.9829 -3.0268
N -2.5532 -0.3637 -1.8559
H -1.2782 -1.4185 3.7491
H 0.4512 -1.5262 4.1422
H -0.2601 -2.6157 2.9411
H 1.1998 -2.0140 1.2719
H 2.0960 -0.8840 2.2918
H 1.3983 -0.3504 0.7426
H -1.1035 0.7341 3.2922
H 0.7223 2.0780 4.1822
H 1.8461 0.7914 3.7268
H 2.0394 1.7043 1.4330
H 1.4850 3.2511 2.1013
H -0.8735 2.5521 1.7700
H -0.9817 -1.5527 -5.1590
H 0.2266 -2.2803 -4.0993
H 1.2405 -0.7283 -5.7634
H 0.3215 0.6064 -5.0645
H 1.4430 0.0439 -3.0773
H -3.4705 -0.3158 -1.4468